Computed positions (Å) and forces (eV/Å, ±0.009), a distorted molecule. Atoms in the order of the SMILES, hydrogens last

# COP(=O)(Cc1ccc([N+](=O)[O-])cc1)OC

Energy above the relaxed shape: 7.960 eV

{"atoms": ["C", "O", "P", "O", "C", "C", "C", "C", "C", "N", "O", "O", "C", "C", "O", "C", "H", "H", "H", "H", "H", "H", "H", "H", "H", "H", "H", "H"],
 "positions": [[1.219, -1.76, 0.776], [0.494, -2.119, -0.507], [0.727, -0.743, -1.535], [2.241, -0.095, -1.359], [-0.591, 0.087, -1.684], [-0.941, 0.817, -0.255], [-1.788, 0.17, 0.676], [-1.955, 0.878, 1.889], [-1.184, 1.901, 2.328], [-1.382, 2.513, 3.674], [-2.295, 2.085, 4.222], [-0.672, 3.283, 4.023], [-0.266, 2.283, 1.451], [0.001, 1.945, 0.146], [0.547, -1.69, -3.039], [1.744, -2.391, -3.364], [2.243, -1.401, 0.624], [0.531, -1.224, 1.311], [1.166, -2.903, 1.173], [-0.622, 1.101, -2.422], [-1.573, -0.413, -1.819], [-2.473, -0.679, 0.276], [-2.687, 0.48, 2.478], [0.452, 3.153, 2.012], [0.751, 2.128, -0.354], [2.681, -1.969, -3.363], [1.515, -2.733, -4.53], [1.871, -3.289, -2.852]],
 "forces": [[0.033, -6.243, -1.129], [1.421, 4.57, -1.044], [11.669, -7.593, -1.817], [-6.699, -2.133, -0.53], [-9.161, 8.994, 0.511], [3.394, 0.05, -0.497], [-0.2, 1.593, -2.015], [-0.779, -2.17, -0.816], [-1.342, -1.375, -0.818], [-2.161, -5.776, -6.87], [-5.697, -2.463, 3.721], [7.637, 8.18, 3.491], [6.073, 6.276, 1.131], [-11.008, -6.035, 5.426], [1.558, 2.479, 3.281], [-2.949, -1.906, -4.904], [-0.647, 0.043, 0.024], [-1.037, 1.802, 1.608], [0.774, 2.898, -0.14], [0.634, -3.181, 1.547], [1.168, -0.424, -0.63], [1.322, 1.529, 1.282], [-1.825, -0.735, 1.837], [-1.609, -2.227, -1.898], [7.321, 2.38, -5.041], [1.644, 2.224, 0.196], [0.838, 0.792, 2.841], [-0.374, -1.551, 1.252]]}